Enthalpies of homolysis (calculated, isolated molecules, 298.15 K, from a machine-learned potential, ±0.02 eV)

**CCC1(F)CC(F)CO1**

| bond | radicals formed | enthalpy of homolysis (eV) |
| --- | --- | --- |
| C-C | methyl radical ([CH3]) + [CH2]C1(F)CC(F)CO1 | 4.015 |
| C-C | ethyl radical ([CH2]C) + F[C]1CC(F)CO1 | 4.101 |
| C-F | CC[C]1CC(F)CO1 + fluorine atom ([F]) | 5.157 |
| C-F | CCC1(F)C[CH]CO1 + fluorine atom ([F]) | 4.873 |
| C-H | [CH2]CC1(F)CC(F)CO1 + hydrogen atom ([H]) | 4.396 |
| C-H | C[CH]C1(F)CC(F)CO1 + hydrogen atom ([H]) | 4.371 |
| C-H | CCC1(F)[CH]C(F)CO1 + hydrogen atom ([H]) | 4.381 |
| C-H | CCC1(F)C[C](F)CO1 + hydrogen atom ([H]) | 4.385 |
| C-H | CCC1(F)CC(F)[CH]O1 + hydrogen atom ([H]) | 4.157 |

**C#Cc1ccnc(N)n1**

| bond | radicals formed | enthalpy of homolysis (eV) |
| --- | --- | --- |
| C-C | [C]#C + Nc1n[c]ccn1 | 5.724 |
| C-N | C#Cc1ccn[c]n1 + amino radical ([NH2]) | 4.844 |
| C-H | [C]#Cc1ccnc(N)n1 + hydrogen atom ([H]) | 5.797 |
| C-H | C#Cc1[c]cnc(N)n1 + hydrogen atom ([H]) | 5.054 |
| C-H | C#Cc1c[c]nc(N)n1 + hydrogen atom ([H]) | 4.635 |
| N-H | C#Cc1ccnc([NH])n1 + hydrogen atom ([H]) | 4.540 |

**C#CCC(C)(C)C(=O)O**

| bond | radicals formed | enthalpy of homolysis (eV) |
| --- | --- | --- |
| C-C | [C]#C + [CH2]C(C)(C)C(=O)O | 5.468 |
| C-C | C#C[CH2] + C[C](C)C(=O)O | 2.983 |
| C-C | C#CC[C](C)C(=O)O + methyl radical ([CH3]) | 3.544 |
| C-C | C#CC[C](C)C + O=[C]O | 3.913 |
| C-O | C#CCC(C)(C)[C]=O + hydroxyl radical ([OH]) | 4.701 |
| C-H | [C]#CCC(C)(C)C(=O)O + hydrogen atom ([H]) | 5.778 |
| C-H | C#C[CH]C(C)(C)C(=O)O + hydrogen atom ([H]) | 3.916 |
| C-H | C#CCC([CH2])(C)C(=O)O + hydrogen atom ([H]) | 4.452 |
| O-H | C#CCC(C)(C)C([O])=O + hydrogen atom ([H]) | 4.747 |

**CS(=O)(=O)C1CCCC(C#N)C1**

| bond | radicals formed | enthalpy of homolysis (eV) |
| --- | --- | --- |
| C-S | methyl radical ([CH3]) + N#CC1CCCC([S](=O)=O)C1 | 3.114 |
| C-S | C[S](=O)=O + N#CC1C[CH]CCC1 | 3.105 |
| C-C | CS(=O)(=O)C1C[CH]CCC1 + [C]#N | 5.195 |
| C-H | [CH2]S(=O)(=O)C1CCCC(C#N)C1 + hydrogen atom ([H]) | 4.529 |
| C-H | CS(=O)(=O)[C]1CCCC(C#N)C1 + hydrogen atom ([H]) | 4.208 |
| C-H | CS(=O)(=O)C1[CH]CCC(C#N)C1 + hydrogen atom ([H]) | 4.308 |
| C-H | CS(=O)(=O)C1C[CH]CC(C#N)C1 + hydrogen atom ([H]) | 4.327 |
| C-H | CS(=O)(=O)C1CC[CH]C(C#N)C1 + hydrogen atom ([H]) | 4.382 |
| C-H | CS(=O)(=O)C1CCC[C](C#N)C1 + hydrogen atom ([H]) | 3.955 |
| C-H | CS(=O)(=O)C1[CH]C(C#N)CCC1 + hydrogen atom ([H]) | 4.305 |

**CC(=O)C(=O)CC(=O)c1cccs1**

| bond | radicals formed | enthalpy of homolysis (eV) |
| --- | --- | --- |
| C-C | methyl radical ([CH3]) + O=[C]C(=O)CC(=O)c1cccs1 | 3.856 |
| C-C | acetyl radical (C[C]=O) + O=[C]CC(=O)c1cccs1 | 3.270 |
| C-C | CC(=O)[C]=O + [CH2]C(=O)c1cccs1 | 3.392 |
| C-C | [CH2]C(=O)C(C)=O + O=[C]c1cccs1 | 3.331 |
| C-C | CC(=O)C(=O)C[C]=O + [c]1cccs1 | 4.587 |
| C-H | [CH2]C(=O)C(=O)CC(=O)c1cccs1 + hydrogen atom ([H]) | 4.150 |
| C-H | CC(=O)C(=O)[CH]C(=O)c1cccs1 + hydrogen atom ([H]) | 4.080 |
| C-H | CC(=O)C(=O)CC(=O)c1[c]ccs1 + hydrogen atom ([H]) | 5.008 |
| C-H | CC(=O)C(=O)CC(=O)c1c[c]cs1 + hydrogen atom ([H]) | 5.029 |
| C-H | CC(=O)C(=O)CC(=O)c1cc[c]s1 + hydrogen atom ([H]) | 5.094 |

**CC(=Cc1ccc(C)cc1)c1ccco1**

| bond | radicals formed | enthalpy of homolysis (eV) |
| --- | --- | --- |
| C-C | methyl radical ([CH3]) + Cc1ccc(C=[C]c2ccco2)cc1 | 4.061 |
| C-C | [CH]=C(C)c1ccco1 + Cc1cc[c]cc1 | 5.083 |
| C-C | CC(=Cc1cc[c]cc1)c1ccco1 + methyl radical ([CH3]) | 4.483 |
| C-C | C[C]=Cc1ccc(C)cc1 + [c]1ccco1 | 5.319 |
| C-H | [CH2]C(=Cc1ccc(C)cc1)c1ccco1 + hydrogen atom ([H]) | 3.813 |
| C-H | CC(=[C]c1ccc(C)cc1)c1ccco1 + hydrogen atom ([H]) | 4.515 |
| C-H | CC(=Cc1[c]cc(C)cc1)c1ccco1 + hydrogen atom ([H]) | 4.889 |
| C-H | CC(=Cc1c[c]c(C)cc1)c1ccco1 + hydrogen atom ([H]) | 4.874 |
| C-H | [CH2]c1ccc(C=C(C)c2ccco2)cc1 + hydrogen atom ([H]) | 3.921 |
| C-H | CC(=Cc1ccc(C)cc1)c1[c]cco1 + hydrogen atom ([H]) | 5.181 |
| C-H | CC(=Cc1ccc(C)cc1)c1c[c]co1 + hydrogen atom ([H]) | 5.195 |
| C-H | CC(=Cc1ccc(C)cc1)c1cc[c]o1 + hydrogen atom ([H]) | 5.186 |

**Cc1ccc(CC[N+](C)(C)[O-])cc1**

| bond | radicals formed | enthalpy of homolysis (eV) |
| --- | --- | --- |
| C-C | methyl radical ([CH3]) + C[N+](C)([O-])CCc1cc[c]cc1 | 4.482 |
| C-C | Cc1cc[c]cc1 + [CH2]C[N+](C)(C)[O-] | 4.472 |
| C-C | [CH2]c1ccc(C)cc1 + [CH2][N+](C)(C)[O-] | 3.409 |
| C-H | [CH2]c1ccc(CC[N+](C)(C)[O-])cc1 + hydrogen atom ([H]) | 3.875 |
| C-H | Cc1[c]cc(CC[N+](C)(C)[O-])cc1 + hydrogen atom ([H]) | 4.878 |
| C-H | Cc1c[c]c(CC[N+](C)(C)[O-])cc1 + hydrogen atom ([H]) | 4.863 |
| C-H | Cc1ccc([CH]C[N+](C)(C)[O-])cc1 + hydrogen atom ([H]) | 3.813 |
| C-H | Cc1ccc(C[CH][N+](C)(C)[O-])cc1 + hydrogen atom ([H]) | 4.341 |
| C-H | [CH2][N+](C)([O-])CCc1ccc(C)cc1 + hydrogen atom ([H]) | 4.412 |